Calculated reaction enthalpies from bond strengths (isolated molecules, 298.15 K, bond dissociation enthalpies in kJ/mol, from a machine-learned potential, ±2 kJ/mol)

CSc1ccc(OC(C)=O)s1 + ClCl -> Cl + CC(=O)Oc1ccc(SCCl)s1
Broken: H-C in CSc1ccc(OC(C)=O)s1 397, Cl-Cl in ClCl 242
Formed: H-Cl in Cl 431, C-Cl in CC(=O)Oc1ccc(SCCl)s1 321
ΔH = 639 - 752 = -113 kJ/mol

C=Cc1cc2ccc(N)cc2o1 + [H][H] -> C=Cc1cc2ccccc2o1 + N
Broken: C-N in C=Cc1cc2ccc(N)cc2o1 434, H-H in [H][H] 435
Formed: C-H in C=Cc1cc2ccccc2o1 473, N-H in N 449
ΔH = 869 - 922 = -53 kJ/mol